**Calculated geometry of C=C/C=C\[C@]1(C(N)=O)SC[C@]1(OC(F)(F)F)C(C)=O, C11H12F3NO3S (gas phase, Å, at the energy minimum)**

31
C=C/C=C\[C@]1(C(N)=O)SC[C@]1(OC(F)(F)F)C(C)=O C11H12F3NO3S
O 1.40 1.10 -1.33
N -0.74 1.49 -1.94
C -0.79 -2.68 -1.89
C 0.96 -1.99 0.56
C -1.60 -1.50 0.70
F -2.12 -2.70 -2.02
C -0.19 3.16 1.19
H 1.05 2.24 2.70
H -0.44 1.83 -2.84
F -0.26 -2.89 -3.09
C 2.20 -1.97 -0.27
C -0.14 4.39 1.71
C -0.28 0.29 0.15
H 2.07 -2.56 -1.17
C 0.49 2.03 1.80
O -0.34 -1.50 -1.44
O 0.88 -2.48 1.66
S -2.12 0.23 0.44
H -1.42 -1.71 1.75
H 3.02 -2.37 0.32
H 0.42 4.60 2.61
H -1.69 1.17 -1.84
H -2.26 -2.25 0.27
H -0.66 5.22 1.24
F -0.45 -3.70 -1.09
C 0.46 0.76 1.37
H 0.99 0.01 1.95
H 2.41 -0.94 -0.59
C 0.21 1.00 -1.12
C -0.27 -1.27 -0.02
H -0.76 2.99 0.28

Rotational constants (GHz): 0.606, 0.258, 0.243